**Enthalpies of isomers, calculated (isolated molecules, 298.15 K)**

**C5H11NO4S2 (±0.5 kcal/mol)**

{"isomer": "CSCOC(=O)[C@@H](N)S(C)(=O)=O", "delta_h_relative_to_the_lowest_isomer_listed_kcal_per_mol": 0.0}
{"isomer": "COC(=O)CNS(=O)(=O)CSC", "delta_h_relative_to_the_lowest_isomer_listed_kcal_per_mol": 0.6}
{"isomer": "COC(=O)CS(=O)(=O)NCSC", "delta_h_relative_to_the_lowest_isomer_listed_kcal_per_mol": 1.1}
{"isomer": "CS[C@@H](N)C(=O)OCS(C)(=O)=O", "delta_h_relative_to_the_lowest_isomer_listed_kcal_per_mol": 2.6}
{"isomer": "C=CCS(=O)(=O)NCS(C)(=O)=O", "delta_h_relative_to_the_lowest_isomer_listed_kcal_per_mol": 21.5}
{"isomer": "C=CCNS(=O)(=O)CS(C)(=O)=O", "delta_h_relative_to_the_lowest_isomer_listed_kcal_per_mol": 24.3}
{"isomer": "CO[C@@](C)(O[C@@H]1CS1)S(N)(=O)=O", "delta_h_relative_to_the_lowest_isomer_listed_kcal_per_mol": 28.9}

**C7H14N2 (±0.19 kcal/mol)**

{"isomer": "C1C[C@@H]2CN[C@@H]2CCN1", "delta_h_relative_to_the_lowest_isomer_listed_kcal_per_mol": 0.0}
{"isomer": "C1C[C@@H]2CN[C@H]2CCN1", "delta_h_relative_to_the_lowest_isomer_listed_kcal_per_mol": 1.3}

**C13H20 (±0.2 kcal/mol)**

{"isomer": "C=C[C@@H](C#CC)C[C@H](C=C)C(C)C", "delta_h_relative_to_the_lowest_isomer_listed_kcal_per_mol": 0.0}
{"isomer": "C=C[C@@H](C#CC)C[C@@H](C=C)C(C)C", "delta_h_relative_to_the_lowest_isomer_listed_kcal_per_mol": 0.1}

**C10H10N2O2S (±0.2 kcal/mol)**

{"isomer": "CS(=O)(=O)/C=N/Cc1ccc(C#N)cc1", "delta_h_relative_to_the_lowest_isomer_listed_kcal_per_mol": 0.0}
{"isomer": "CS(=O)(=O)/C=N\\Cc1ccc(C#N)cc1", "delta_h_relative_to_the_lowest_isomer_listed_kcal_per_mol": 3.1}

**C10H17N5O2 (±0.3 kcal/mol)**

{"isomer": "O[C@@H]([C@@H]1CC[C@H]2OCCC[C@@H]2N1)n1ncnn1", "delta_h_relative_to_the_lowest_isomer_listed_kcal_per_mol": 0.0}
{"isomer": "O[C@@H]([C@@H]1CC[C@H]2OCCC[C@H]2N1)n1ncnn1", "delta_h_relative_to_the_lowest_isomer_listed_kcal_per_mol": 4.4}
{"isomer": "O[C@@H]([C@@H]1CC[C@@H]2OCCC[C@@H]2N1)n1ncnn1", "delta_h_relative_to_the_lowest_isomer_listed_kcal_per_mol": 6.1}
{"isomer": "O[C@@H]([C@@H]1CC[C@@H]2OCCC[C@H]2N1)n1ncnn1", "delta_h_relative_to_the_lowest_isomer_listed_kcal_per_mol": 8.0}

**C11H14O (±0.2 kcal/mol)**

{"isomer": "C=C(C)C(=C)CO/C=C/C#CC", "delta_h_relative_to_the_lowest_isomer_listed_kcal_per_mol": 0.0}
{"isomer": "C=C(C)C(=C)CO/C=C\\C#CC", "delta_h_relative_to_the_lowest_isomer_listed_kcal_per_mol": 0.5}